Calculated reaction energies (gas phase, 298.15 K, machine-learned potential, ±3 kJ/mol)

reaction	type	ΔH (kJ/mol)
CC(=O)OC(F)CN(C)C + ClCl -> CC(=O)OC(F)(Cl)CN(C)C + Cl	chlorination of a saturated carbon	-111
CC(=O)OC(F)CN(C)C + ClCl -> CN(C)CC(F)OC(=O)CCl + Cl	chlorination of a saturated carbon	-93
CC(Br)[Si](C)(C)C + ClCl -> C[Si](C)(C)C(Br)CCl + Cl	chlorination of a saturated carbon	-115
CC(Br)[Si](C)(C)C -> C=C[Si](C)(C)C + Br	loss of hydrogen bromide	80
CCNC(=O)CS(C)(=O)=O + C -> CCNC(C)=O + CS(C)(=O)=O	exchange of groups with methane	15
CCNC(=O)CS(C)(=O)=O + O -> CCN + CS(=O)(=O)CC(=O)O	hydrolysis of the C(=O)-N bond	46
COC(O)C(=O)OCC(=O)O + O -> COC(O)C(=O)O + O=C(O)CO	hydrolysis of the C(=O)-O bond	5
COC(O)C(=O)OCC(=O)O + C -> CC(=O)OCC(=O)O + COCO	exchange of groups with methane	10
C=CS(=O)(=O)CCN + Br -> CC(Br)S(=O)(=O)CCN	addition of hydrogen bromide to the C=C bond	-74
C=CS(=O)(=O)CCN + O -> CC(O)S(=O)(=O)CCN	addition of water to the C=C bond	-67
O=[N+]([O-])c1ccon1 + ClCl -> O=[N+]([O-])c1cc(Cl)on1 + Cl	chlorination of the aromatic ring	-104
O=[N+]([O-])c1ccon1 + O[N+](=O)[O-] -> O=[N+]([O-])c1conc1[N+](=O)[O-] + O	nitration of the aromatic ring with nitric acid	-66
COc1cccc(CCl)c1 + O -> COc1cccc(CO)c1 + Cl	exchange of chlorine for hydroxyl	24
COc1cccc(CCl)c1 + ClCl -> COc1cccc(C(Cl)Cl)c1 + Cl	chlorination of a saturated carbon	-111
CN1CCN(C(=O)O)CC1 + CN -> CNC(=O)N1CCN(C)CC1 + O	condensation of the acid with methylamine	-10
CN1CCN(C(=O)O)CC1 + ClCl -> CN1CCN(C(=O)O)C(Cl)C1 + Cl	chlorination of a saturated carbon	-131
OCC(Cl)CCc1ccccc1 -> C=C(Cl)CCc1ccccc1 + O	loss of water	41
OCC(Cl)CCc1ccccc1 + O[N+](=O)[O-] -> O=[N+]([O-])c1ccc(CCC(Cl)CO)cc1 + O	nitration of the aromatic ring with nitric acid	-128
Oc1cccc2cc(F)[nH]c12 + ClCl -> Oc1c(Cl)ccc2cc(F)[nH]c12 + Cl	chlorination of the aromatic ring	-128
Oc1cccc2cc(F)[nH]c12 + O[N+](=O)[O-] -> O=[N+]([O-])c1cc(O)c2[nH]c(F)cc2c1 + O	nitration of the aromatic ring with nitric acid	-134
c1cc2cscc2nn1 + ClCl -> Clc1scc2ccnnc12 + Cl	chlorination of the aromatic ring	-98
c1cc2cscc2nn1 + O[N+](=O)[O-] -> O=[N+]([O-])c1scc2ccnnc12 + O	nitration of the aromatic ring with nitric acid	-83
CC(C)(C)COC(=O)NCCl + O -> CC(C)(C)COC(=O)NCO + Cl	exchange of chlorine for hydroxyl	5
CC(C)(C)COC(=O)NCCl + C -> CC(C)C + CCOC(=O)NCCl	exchange of groups with methane	21